## Calculated reaction enthalpies from bond strengths (gas phase, 298.15 K, bond dissociation enthalpies in kcal/mol, machine-learned potential, ±0.5 kcal/mol)

CC(=O)C=CC=O + hydrogen peroxide (OO) → acetic acid (CC(=O)O) + O=CC=CO: ΔH -82.9 kcal/mol
  broken: C-C in CC(=O)C=CC=O 95.3, O-O in hydrogen peroxide (OO) 50.1
  formed: C-O in acetic acid (CC(=O)O) 109.3, C-O in O=CC=CO 119.0